Computed enthalpies of isomers (isolated molecules, 298.15 K):

C7H12O2 (±0.8 kJ/mol)

isomer: enthalpy above the lowest of these (kJ/mol)
- C[C@@H]1CCC(=O)[C@H](O)C1: 0.0
- C[C@@H]1CCC(=O)[C@@H](O)C1: 7.2

C8H6N4O (±2 kJ/mol)

- c1cc(Oc2ncncn2)ccn1: 0.0
- O=C(c1ccnnc1)c1cnc[nH]1: 71.8
- C(=N\c1ncno1)/c1ccncc1: 123.0
- O/N=C/c1ccnc2ncncc12: 123.4
- O/N=C\c1nccc2cncnc12: 125.7

C13H17F3N4OS (±1.3 kJ/mol)

- O=C(N[C@@H]1CSCc2[nH]cnc21)N[C@@H]1CCC[C@H]1C(F)(F)F: 0.0
- O=C(N[C@@H]1CSCc2[nH]cnc21)N[C@@H]1CCC[C@@H]1C(F)(F)F: 2.9
- O=C(N[C@H]1CCC[C@@H]1C(F)(F)F)N[C@@H]1CSCc2[nH]cnc21: 5.0
- O=C(N[C@H]1CCC[C@H]1C(F)(F)F)N[C@@H]1CSCc2[nH]cnc21: 8.2

C8H14O2 (±1.9 kJ/mol)

- CC(C)[C@@H]1C[C@H](C)OC1=O: 0.0
- CC(=O)C[C@@H](C=O)C(C)C: 71.1
- CC(C)C(CC=O)CC=O: 110.6
- CC1(C2CCC2)OCCO1: 176.4
- C=CCC(O)(CC=C)OC: 201.2
- CC(C)(C)[C@@H]1O[C@H]1[C@@H]1CO1: 271.5

C7H16N2 (±0.8 kJ/mol)

- CCC/N=C/CN(C)C: 0.0
- CCC/N=C\CN(C)C: 16.0

C8H4FN3 (±2 kJ/mol)

- N#Cc1ccc2nc(F)[nH]c2c1: 0.0
- N#Cc1nc2ccc(F)cc2[nH]1: 22.4
- N#Cc1ccnc2[nH]cc(F)c12: 55.2